Enthalpies of homolysis (calculated, isolated molecules, 298.15 K, some bonds left out, ±1.9 kJ/mol)

O=C(O)c1ncon1

| bond | radicals formed | enthalpy of homolysis (kJ/mol) |
| --- | --- | --- |
| C-O | O=[C]c1ncon1 + [OH] | 457 |
| C-C | O=[C]O + [c]1ncon1 | 442 |
| O-H | [O]C(=O)c1ncon1 + [H] | 465 |
| C-H | O=C(O)c1n[c]on1 + [H] | 502 |

O=C(O)c1ncsn1

| bond | radicals formed | enthalpy of homolysis (kJ/mol) |
| --- | --- | --- |
| C-O | O=[C]c1ncsn1 + [OH] | 459 |
| C-C | O=[C]O + [c]1ncsn1 | 426 |
| O-H | [O]C(=O)c1ncsn1 + [H] | 461 |
| C-H | O=C(O)c1n[c]sn1 + [H] | 475 |

O=C(O)c1nn[nH]n1

| bond | radicals formed | enthalpy of homolysis (kJ/mol) |
| --- | --- | --- |
| C-O | O=[C]c1nn[nH]n1 + [OH] | 457 |
| C-C | O=[C]O + [c]1nn[nH]n1 | 456 |
| O-H | [O]C(=O)c1nn[nH]n1 + [H] | 464 |
| N-H | O=C(O)C1=N[N]N=N1 + [H] | 481 |

O=C(O)c1nnc(O)s1

| bond | radicals formed | enthalpy of homolysis (kJ/mol) |
| --- | --- | --- |
| C-O | O=[C]c1nnc(O)s1 + [OH] | 460 |
| C-C | O=[C]O + Oc1nn[c]s1 | 439 |
| C-O | O=C(O)c1nn[c]s1 + [OH] | 486 |
| O-H | [O]C(=O)c1nnc(O)s1 + [H] | 474 |
| O-H | [O]c1nnc(C(=O)O)s1 + [H] | 368 |

O=C(O)c1nnc[nH]1

| bond | radicals formed | enthalpy of homolysis (kJ/mol) |
| --- | --- | --- |
| C-O | O=[C]c1nnc[nH]1 + [OH] | 471 |
| C-C | O=[C]O + [c]1nnc[nH]1 | 471 |
| O-H | [O]C(=O)c1nnc[nH]1 + [H] | 479 |
| C-H | O=C(O)c1nn[c][nH]1 + [H] | 502 |
| N-H | O=C(O)C1=NN=C[N]1 + [H] | 463 |

O=C(O)c1nnco1

| bond | radicals formed | enthalpy of homolysis (kJ/mol) |
| --- | --- | --- |
| C-O | O=[C]c1nnco1 + [OH] | 461 |
| C-C | O=[C]O + [c]1nnco1 | 455 |
| O-H | [O]C(=O)c1nnco1 + [H] | 471 |
| C-H | O=C(O)c1nn[c]o1 + [H] | 512 |

O=C(O)c1nncs1

| bond | radicals formed | enthalpy of homolysis (kJ/mol) |
| --- | --- | --- |
| C-O | O=[C]c1nncs1 + [OH] | 462 |
| C-C | O=[C]O + [c]1nncs1 | 439 |
| O-H | [O]C(=O)c1nncs1 + [H] | 474 |
| C-H | O=C(O)c1nn[c]s1 + [H] | 481 |

O=C(O)c1nnno1

| bond | radicals formed | enthalpy of homolysis (kJ/mol) |
| --- | --- | --- |
| C-O | O=[C]c1nnno1 + [OH] | 462 |
| O-H | [O]C(=O)c1nnno1 + [H] | 472 |